# Computed geometry (gas phase, Å, at the energy minimum)

## COC(=O)[C@@H]1CC[C@@H](NC(C)=O)C1, C9H15NO3

Rotational constants (GHz): 1.549, 0.397, 0.351

28
COC(=O)[C@@H]1CC[C@@H](NC(C)=O)C1
C -3.4399 -2.8214 -0.1835
H 2.8503 1.8755 2.5262
H 0.7198 -1.3973 0.0313
H -3.2565 -3.1561 -1.2012
H 0.0402 -1.1147 -1.5736
O -2.9301 -0.5733 -1.4191
H 0.5739 2.6167 -1.3232
H -4.3918 -2.2985 -0.1478
H 1.9480 0.3308 -1.5548
N 1.7605 1.0185 0.3947
H -3.4361 -3.6606 0.5021
H 3.4339 0.2624 2.9836
H -1.0348 2.0756 0.4052
O -2.3829 -1.9619 0.2556
H -1.9903 1.6416 -1.0054
C -1.0411 -0.0530 -0.0061
H 4.4278 1.2912 1.9624
H -0.0754 1.3737 -2.3857
C 3.4035 1.0020 2.1876
C 1.1538 0.5589 -0.8451
H -1.0003 -0.1276 1.0786
C 0.2552 -0.6526 -0.6078
C -2.2270 -0.8484 -0.4791
H 1.5000 1.9155 0.7621
C -1.0740 1.4200 -0.4644
C 2.8070 0.3606 0.9587
O 3.2380 -0.6826 0.4981
C 0.1683 1.6051 -1.3493

## COC(=O)[C@@H]1CC[C@H](NC(C)=O)C1, C9H15NO3

Rotational constants (GHz): 1.390, 0.484, 0.405

28
COC(=O)[C@@H]1CC[C@H](NC(C)=O)C1
C 0.9332 -0.3916 -1.4743
H -2.9917 -2.1355 2.4852
C 1.4155 0.7293 -0.5015
H -0.1327 -0.2759 -1.6723
H -1.3984 3.3675 -1.5681
H 0.5244 -2.5127 -1.0410
H -0.5242 4.2632 -0.3146
N -0.4824 -1.1317 1.0190
H 1.4507 -0.3451 -2.4293
H -0.8480 -0.1916 1.0080
C 0.9298 -1.3195 0.7415
H -0.1191 4.5238 -2.0354
H 2.3265 1.1906 -0.8742
H 2.2093 -2.0240 -0.8311
C -1.3127 -2.1878 1.1876
O 0.5752 2.7892 -1.2792
H 2.7167 -0.1634 0.9735
H 1.3167 -2.0696 1.4285
H 1.3095 0.6124 1.6984
C -0.4404 3.8014 -1.2946
C -2.7564 -1.8440 1.4635
C 1.6509 0.0218 0.8502
O -0.6067 1.7584 0.3177
C 1.1723 -1.7013 -0.7183
C 0.3593 1.7948 -0.4125
O -0.9197 -3.3437 1.1394
H -2.9724 -0.7854 1.3358
H -3.3851 -2.4296 0.7980

## COC(=O)[C@@H]1CC[C@@H]([N+](=O)[O-])C1, C7H11NO4

Rotational constants (GHz): 2.737, 0.469, 0.457

23
COC(=O)[C@@H]1CC[C@@H]([N+](=O)[O-])C1
H -0.1321 2.6899 1.1185
O 0.9387 3.8909 -1.2124
N 1.0271 2.6732 -1.2200
C 0.4660 -0.3590 -0.2803
H -1.2058 -3.1993 1.9843
O -1.6388 -1.5067 0.0204
H -1.3776 1.4732 0.8098
H -1.0244 2.4980 -1.3680
H 0.4222 0.3929 -2.3458
H 0.1610 -4.2848 1.6063
C 0.6058 0.6170 0.9205
H 0.3753 0.1425 1.8725
H 1.6310 0.9782 0.9694
C -0.5406 -3.5631 1.2055
C -0.1480 0.4708 -1.4248
O 0.2605 -2.4893 0.6974
O 2.0607 2.0459 -1.4033
C -0.4369 -1.4955 0.1278
H -1.1650 0.1279 -1.6098
H -1.1335 -4.0023 0.4082
C -0.2336 1.9033 -0.9236
H 1.4373 -0.7664 -0.5447
C -0.3493 1.7630 0.5921